## Conformers, computed (isolated molecules, atoms numbered as in the SMILES, hydrogens last, from a machine-learned potential, ±0.004 eV)

### O=S(=O)(N[C@@H]1CCCN1)c1cncc2c1CCCC2

conformer	shape	relative energy (eV)
1	O1-S2-N4-C5 53°; S2-N4-C5-C6 -99°; O1-S2-C10-C11 3°	0.000
2	O1-S2-N4-C5 175°; S2-N4-C5-C6 -89°; O1-S2-C10-C11 140°	0.057
3	O1-S2-N4-C5 30°; S2-N4-C5-C6 -78°; O1-S2-C10-C11 2°	0.058
4	O1-S2-N4-C5 180°; S2-N4-C5-C6 -84°; O1-S2-C10-C11 140°	0.062
5	O1-S2-N4-C5 64°; S2-N4-C5-C6 -62°; O1-S2-C10-C11 3°	0.128

### O=C(O)CS(=O)(=O)NCCc1ccccc1

conformer	shape	relative energy (eV)
1	O1-C2-O3-H17 1°; O1-C2-C4-S5 -122°; C2-C4-S5-O6 45°; C4-S5-N8-C9 -68°; S5-N8-C9-C10 177°	0.000
2	O1-C2-O3-H17 1°; O1-C2-C4-S5 -58°; C2-C4-S5-O6 -52°; C4-S5-N8-C9 63°; S5-N8-C9-C10 167°	0.005
3	O1-C2-O3-H17 -1°; O1-C2-C4-S5 120°; C2-C4-S5-O6 -171°; C4-S5-N8-C9 -112°; S5-N8-C9-C10 -83°	0.049
4	O1-C2-O3-H17 -176°; O1-C2-C4-S5 141°; C2-C4-S5-O6 60°; C4-S5-N8-C9 108°; S5-N8-C9-C10 83°; hydrogen bond O3-H···O6 1.89 Å	0.069
5	O1-C2-O3-H17 1°; O1-C2-C4-S5 -68°; C2-C4-S5-O6 -177°; C4-S5-N8-C9 -103°; S5-N8-C9-C10 -85°	0.076

### NC/C=N/C(=O)Cc1ccccc1

conformer	shape	relative energy (eV)
1	H14-N1-C2-C3 56°; N1-C2-C3-N4 1°; C3-N4-C5-O6 69°; N4-C5-C7-C8 69°; C5-C7-C8-C9 -108°	0.000
2	H14-N1-C2-C3 58°; N1-C2-C3-N4 1°; C3-N4-C5-O6 71°; N4-C5-C7-C8 66°; C5-C7-C8-C9 -101°	0.000
3	H14-N1-C2-C3 57°; N1-C2-C3-N4 -2°; C3-N4-C5-O6 -68°; N4-C5-C7-C8 -64°; C5-C7-C8-C9 107°	0.001
4	H14-N1-C2-C3 56°; N1-C2-C3-N4 3°; C3-N4-C5-O6 50°; N4-C5-C7-C8 171°; C5-C7-C8-C9 64°	0.059